Geometry and vibrations (calculated, gas phase, Å, at the energy minimum)

CC(=O)O[C@@H](C=O)C[N+](=O)[O-], C5H7NO5

Vibrational wavenumbers, cm⁻¹: 32, 51, 61, 87, 110, 135, 176, 196, 258, 354, 369, 434, 567, 573, 596, 617, 671, 759, 877, 899, 918, 976, 1014, 1039, 1075, 1126, 1142, 1241, 1269, 1332, 1343, 1371, 1400, 1414, 1418, 1470, 1480, 1487, 1619, 1791, 1811, 2998, 3069, 3074, 3102, 3144, 3187, 3188
Zero-point energy: 342.8 kJ/mol
Entropy at 298.15 K (vibrations below 60 cm^-1 counted as 60): 450.1 J/(mol K)
Rotational constants (GHz): 1.430, 0.860, 0.667

18
CC(=O)O[C@@H](C=O)C[N+](=O)[O-] C5H7NO5
O 0.015 -2.212 1.212
H 1.621 -0.680 -1.016
O -0.625 0.437 0.117
C -2.144 1.125 -1.538
H 1.244 1.256 0.440
O 1.540 0.103 2.859
H -2.193 1.610 -2.506
O 0.909 -2.955 -0.620
N 0.726 -2.098 0.226
O 0.239 1.467 -1.685
C -0.719 1.052 -1.090
H -0.458 0.267 2.567
H -2.726 1.682 -0.807
C 0.564 0.212 2.165
H 2.413 -0.925 0.565
C 0.690 0.341 0.656
H -2.559 0.122 -1.595
C 1.463 -0.805 0.049

COc1ccc([C@@H](N)CN(C)C)cc1, C11H18N2O

Vibrational wavenumbers, cm⁻¹: 31, 40, 62, 96, 104, 152, 179, 198, 220, 246, 264, 268, 276, 336, 359, 396, 418, 428, 457, 477, 554, 560, 585, 649, 741, 760, 825, 836, 846, 864, 901, 926, 950, 980, 1029, 1058, 1070, 1083, 1084, 1121, 1129, 1130, 1183, 1190, 1195, 1203, 1214, 1219, 1253, 1289, 1308, 1311, 1335, 1339, 1360, 1395, 1425, 1444, 1460, 1469, 1480, 1490, 1494, 1504, 1506, 1511, 1518, 1519, 1556, 1630, 1653, 1666, 2922, 2940, 2946, 3021, 3023, 3062, 3076, 3086, 3089, 3124, 3132, 3158, 3166, 3175, 3204, 3219, 3485, 3587
Zero-point energy: 737.0 kJ/mol
Entropy at 298.15 K (vibrations below 60 cm^-1 counted as 60): 506.7 J/(mol K)
Rotational constants (GHz): 1.906, 0.268, 0.264

32
COc1ccc([C@@H](N)CN(C)C)cc1 C11H18N2O
C -0.957 -1.511 -0.185
H 2.451 0.417 1.876
C 0.635 -0.036 1.095
H 1.486 3.860 0.937
C 0.427 1.479 0.983
C 0.174 -0.708 -0.173
O -1.088 -2.444 -3.745
H 0.421 0.853 3.610
C -0.732 -1.910 -2.546
H 0.925 1.834 0.078
C 0.851 -0.517 -1.384
C 0.944 3.634 1.854
N 0.990 2.206 2.110
H 2.545 -0.586 0.591
C -1.421 -2.113 -1.356
H -0.087 4.005 1.746
H -0.008 -0.406 1.898
H 1.415 4.169 2.676
H 0.936 -0.962 -3.487
H -2.363 -3.587 -4.788
H -2.304 -2.731 -1.320
H -3.126 -2.701 -3.449
H 1.735 0.108 -1.416
H -2.118 -4.131 -3.115
C 0.294 1.901 3.349
C 0.412 -1.109 -2.554
C -2.242 -3.260 -3.761
H -0.784 2.119 3.285
N 2.017 -0.382 1.428
H -1.496 -1.678 0.739
H 0.717 2.502 4.153
H -0.652 1.683 0.868

CN(C)COc1cccc(S(C)(=O)=O)c1, C10H15NO3S

Vibrational wavenumbers, cm⁻¹: 25, 42, 47, 79, 111, 150, 157, 199, 224, 230, 245, 250, 263, 308, 318, 377, 410, 432, 439, 462, 496, 517, 540, 604, 628, 697, 707, 779, 810, 866, 886, 920, 925, 964, 975, 982, 997, 1012, 1061, 1078, 1094, 1118, 1123, 1125, 1178, 1186, 1192, 1235, 1279, 1306, 1350, 1351, 1362, 1372, 1378, 1417, 1446, 1458, 1462, 1464, 1471, 1489, 1502, 1514, 1518, 1522, 1531, 1625, 1646, 2997, 2999, 3030, 3060, 3085, 3087, 3090, 3125, 3128, 3166, 3176, 3193, 3208, 3218, 3226
Zero-point energy: 644.3 kJ/mol
Entropy at 298.15 K (vibrations below 60 cm^-1 counted as 60): 522.0 J/(mol K)
Rotational constants (GHz): 1.065, 0.259, 0.229

30
CN(C)COc1cccc(S(C)(=O)=O)c1 C10H15NO3S
H 2.594 -3.017 -0.943
O 4.519 1.010 1.235
H -3.556 -0.948 -1.454
C 0.895 0.237 0.295
H -4.933 0.037 -0.926
C 2.128 -2.104 -0.603
H -1.637 1.169 -0.239
N -3.305 0.133 0.365
H 4.160 3.222 -0.499
H 0.465 1.151 0.673
H 0.125 -2.833 -0.897
O 2.443 2.343 1.582
H -1.573 0.487 1.415
H -3.475 -1.923 0.899
C -3.763 -0.926 1.250
C 0.121 -0.843 -0.124
O -1.230 -0.856 -0.120
C 0.747 -2.009 -0.579
H -4.848 -0.883 1.322
H -3.499 0.820 -1.595
C 3.557 2.355 -0.758
C 2.284 0.115 0.254
H -3.346 -0.773 2.244
S 3.259 1.498 0.759
C -1.906 0.318 0.389
H 4.099 1.699 -1.433
H 3.997 -1.099 -0.168
H 2.606 2.663 -1.184
C -3.847 -0.006 -0.977
C 2.919 -1.036 -0.182